## Geometry of OCCc1ccoc1, C6H8O2, computed (gas phase, Å, at the energy minimum)

16
OCCc1ccoc1
O 0.892 2.165 -0.138
C -0.174 1.748 -0.973
C -0.101 0.264 -1.317
C -0.128 -0.600 -0.098
C 0.969 -0.882 0.789
C 0.471 -1.663 1.778
O -0.851 -1.895 1.584
C -1.196 -1.241 0.442
H 0.801 1.706 0.700
H -0.092 2.344 -1.880
H -1.138 1.969 -0.506
H 0.816 0.078 -1.878
H -0.942 0.015 -1.968
H 1.989 -0.555 0.681
H 0.907 -2.120 2.646
H -2.223 -1.333 0.139

Rotational constants (GHz): 4.627, 1.365, 1.191